**Conformers of O=C(O)[C@](Cc1cnccn1)(C(F)F)[C@@H]1CC[C@@H]1NO (computed, isolated molecules, atoms numbered as in the SMILES, hydrogens last, ±0.4 kJ/mol)**

conformer,shape,energy above the lowest (kJ/mol)
1,O1-C2-O3-H21 -167°; O1-C2-C4-C5 -164°; C2-C4-C5-C6 -75°; C4-C5-C6-C7 -110°; C2-C4-C12-F13 58°; hydrogen bond O3-H···N11 1.71 Å,0.0
2,O1-C2-O3-H21 176°; O1-C2-C4-C5 -128°; C2-C4-C5-C6 -90°; C4-C5-C6-C7 -128°; C2-C4-C12-F13 174°; hydrogen bond O3-H···N11 1.75 Å,4.9
3,O1-C2-O3-H21 1°; O1-C2-C4-C5 -8°; C2-C4-C5-C6 66°; C4-C5-C6-C7 -104°; C2-C4-C12-F13 168°,5.4
4,O1-C2-O3-H21 165°; O1-C2-C4-C5 169°; C2-C4-C5-C6 72°; C4-C5-C6-C7 98°; C2-C4-C12-F13 -174°; hydrogen bond O3-H···N11 1.81 Å,9.2
5,O1-C2-O3-H21 1°; O1-C2-C4-C5 -3°; C2-C4-C5-C6 60°; C4-C5-C6-C7 -102°; C2-C4-C12-F13 59°; hydrogen bond N19-H···N11 2.06 Å,9.7